# Computed conformers (isolated molecules, atoms numbered as in the SMILES, hydrogens last, ±0.004 eV)

## CO[C@@H](O)/C=C/C(=O)CC(=O)O

conformer: shape, energy above the lowest (eV)
- 1: C1-O2-C3-O4 68°; O2-C3-O4-H17 62°; O2-C3-C5-C6 2°; C5-C6-C7-O8 178°; C6-C7-C9-C10 -179°; hydrogen bond O12-H···O8 1.71 Å, 0.000
- 2: C1-O2-C3-O4 -65°; O2-C3-O4-H17 -61°; O2-C3-C5-C6 -132°; C5-C6-C7-O8 1°; C6-C7-C9-C10 179°; hydrogen bond O12-H···O8 1.72 Å, 0.029
- 3: C1-O2-C3-O4 66°; O2-C3-O4-H17 68°; O2-C3-C5-C6 -5°; C5-C6-C7-O8 0°; C6-C7-C9-C10 -67°, 0.031
- 4: C1-O2-C3-O4 66°; O2-C3-O4-H17 63°; O2-C3-C5-C6 -141°; C5-C6-C7-O8 -180°; C6-C7-C9-C10 -178°, 0.032
- 5: C1-O2-C3-O4 65°; O2-C3-O4-H17 65°; O2-C3-C5-C6 -141°; C5-C6-C7-O8 -178°; C6-C7-C9-C10 76°, 0.037

## CO[C@@H](O)/C=C/C(=O)CF

- 1: C1-O2-C3-O4 67°; O2-C3-O4-H15 67°; O2-C3-C5-C6 1°; C5-C6-C7-O8 -1°; C6-C7-C9-F10 -3°, 0.000
- 2: C1-O2-C3-O4 68°; O2-C3-O4-H15 63°; O2-C3-C5-C6 128°; C5-C6-C7-O8 -4°; C6-C7-C9-F10 -1°, 0.036
- 3: C1-O2-C3-O4 -65°; O2-C3-O4-H15 -61°; O2-C3-C5-C6 -132°; C5-C6-C7-O8 1°; C6-C7-C9-F10 3°, 0.040
- 4: C1-O2-C3-O4 66°; O2-C3-O4-H15 68°; O2-C3-C5-C6 3°; C5-C6-C7-O8 -167°; C6-C7-C9-F10 37°, 0.050
- 5: C1-O2-C3-O4 67°; O2-C3-O4-H15 64°; O2-C3-C5-C6 130°; C5-C6-C7-O8 167°; C6-C7-C9-F10 -37°, 0.079

## CO[C@@H](O)/C=C\C(=O)CF

- 1: C1-O2-C3-O4 66°; O2-C3-O4-H15 -166°; O2-C3-C5-C6 167°; C5-C6-C7-O8 15°; C6-C7-C9-F10 3°; hydrogen bond O4-H···O8 2.04 Å, 0.000
- 2: C1-O2-C3-O4 65°; O2-C3-O4-H15 -165°; O2-C3-C5-C6 169°; C5-C6-C7-O8 14°; C6-C7-C9-F10 -178°; hydrogen bond O4-H···O8 2.03 Å, 0.058
- 3: C1-O2-C3-O4 63°; O2-C3-O4-H15 64°; O2-C3-C5-C6 -64°; C5-C6-C7-O8 -29°; C6-C7-C9-F10 179°; hydrogen bond O4-H···O8 1.83 Å, 0.075
- 4: C1-O2-C3-O4 69°; O2-C3-O4-H15 63°; O2-C3-C5-C6 143°; C5-C6-C7-O8 -3°; C6-C7-C9-F10 -4°, 0.100
- 5: C1-O2-C3-O4 67°; O2-C3-O4-H15 60°; O2-C3-C5-C6 -152°; C5-C6-C7-O8 130°; C6-C7-C9-F10 -2°, 0.107